Computed isomers (isolated molecules, 298.15 K)

**C10H9NS2 (±1 kJ/mol)**

isomer: enthalpy above the lowest of these (kJ/mol)
C(=N\Cc1cccs1)/c1cccs1: 0.0
C(=N/Cc1cccs1)/c1cccs1: 20.6

**C9H12ClFN6O3 (±1.3 kJ/mol)**

CC(=O)N[C@H]1[C@H]2C[C@](F)(Cl)[C@H]2N[C@@]1(O)Oc1nnn[nH]1: 0.0
CC(=O)N[C@H]1[C@H]2C[C@](F)(Cl)[C@H]2N[C@]1(O)Oc1nnn[nH]1: 4.9
CC(=O)N[C@H]1[C@H]2C[C@@](F)(Cl)[C@@H]2N[C@]1(O)Oc1nnn[nH]1: 120.8
CC(=O)N[C@H]1[C@H]2C[C@@](F)(Cl)[C@@H]2N[C@@]1(O)Oc1nnn[nH]1: 136.0

**C11H17F (±2 kJ/mol)**

CC(C)(C)[C@@H]1C=C[C@H](CF)C=C1: 0.0
FC[C@H]1C=CCC[C@@H]1C1CCC1: 42.6